## Electron affinities of radicals (calculated, gas phase, 298.15 K, ±0.5 kcal/mol)

radical: anion; electron affinity (kcal/mol)
C=CC=CC=NCC[O]: C=CC=CC=NCC[O-]; 49.9
C=CC=NC([NH])=O: C=CC=NC([NH-])=O; 69.3